Bond dissociation enthalpies of CSC=C(C)O (calculated, isolated molecules, 298.15 K, ±1.8 kJ/mol)

bond: radicals formed; bond dissociation enthalpy (kJ/mol)
C-O: C[C]=CSC + [OH]; 470.9
C-C: CSC=[C]O + [CH3]; 448.5
C-H: CS[C]=C(C)O + [H]; 444.2
C-H: [CH2]SC=C(C)O + [H]; 397.4
C-S: C[S] + [CH]=C(C)O; 377.7
C-H: [CH2]C(O)=CSC + [H]; 374.1
O-H: CSC=C(C)[O] + [H]; 330.3
C-S: [CH3] + CC(O)=C[S]; 245.5